Conformers, computed (gas phase, atoms numbered as in the SMILES, hydrogens last, ±0.1 kcal/mol)

CC#C[C@H]1C[C@@H]1/C=C/[SiH3]

conformer: shape; energy above the lowest (kcal/mol)
- 1: C5-C6-C7-C8 14°; 0.00
- 2: C5-C6-C7-C8 -87°; 0.43

CC#C[C@H]1C[C@@H]1/C=C\[SiH3]

- 1: C5-C6-C7-C8 -118°; 0.00
- 2: C5-C6-C7-C8 41°; 0.03
- 3: C5-C6-C7-C8 -17°; 1.45

CC#C[C@H]1C[C@H]1/C=C\[Si](C)(C)C

conformer: shape | energy above the lowest (kcal/mol)
- 1: C5-C6-C7-C8 -145°; C7-C8-Si9-C10 -180° | 0.00
- 2: C5-C6-C7-C8 -144°; C7-C8-Si9-C10 -62° | 0.01
- 3: C5-C6-C7-C8 162°; C7-C8-Si9-C10 31° | 1.63
- 4: C5-C6-C7-C8 -80°; C7-C8-Si9-C10 -160° | 2.02
- 5: C5-C6-C7-C8 -73°; C7-C8-Si9-C10 -37° | 2.06

CC#C[C@H]1C[C@@H]1/C=C\[Si](C)(C)C

- 1: C5-C6-C7-C8 156°; C7-C8-Si9-C10 57° | 0.00
- 2: C5-C6-C7-C8 157°; C7-C8-Si9-C10 -66° | 0.01
- 3: C5-C6-C7-C8 -147°; C7-C8-Si9-C10 -162° | 1.53
- 4: C5-C6-C7-C8 -144°; C7-C8-Si9-C10 -43° | 1.56
- 5: C5-C6-C7-C8 71°; C7-C8-Si9-C10 154° | 2.77

CC#C[C@H]1C[C@H]1/C=C\c1ccc(C(F)(F)F)cc1

- 1: C5-C6-C7-C8 -123°; C7-C8-C9-C10 -147°; C11-C12-C13-F14 45° | 0.00
- 2: C5-C6-C7-C8 -162°; C7-C8-C9-C10 -41°; C11-C12-C13-F14 -34° | 0.16
- 3: C5-C6-C7-C8 -52°; C7-C8-C9-C10 149°; C11-C12-C13-F14 -41° | 1.42
- 4: C5-C6-C7-C8 -50°; C7-C8-C9-C10 -34°; C11-C12-C13-F14 -93° | 1.43
- 5: C5-C6-C7-C8 -50°; C7-C8-C9-C10 -34°; C11-C12-C13-F14 63° | 1.44

CC#C[C@H]1C[C@@H]1/C=C/c1ccc(C(F)(F)F)cc1

- 1: C5-C6-C7-C8 17°; C7-C8-C9-C10 -168°; C11-C12-C13-F14 -34° | 0.00
- 2: C5-C6-C7-C8 15°; C7-C8-C9-C10 -173°; C11-C12-C13-F14 -94° | 0.00
- 3: C5-C6-C7-C8 -95°; C7-C8-C9-C10 -17°; C11-C12-C13-F14 -114° | 0.46